Vibrations of COC[C@](N)(C#N)CN(C)C, C7H15N3O (computed, isolated molecules, harmonic):

Harmonic vibrations (cm^-1): 32, 70, 93, 117, 127, 146, 201, 231, 242, 246, 262, 305, 334, 360, 378, 394, 438, 451, 494, 581, 654, 768, 878, 909, 944, 968, 1007, 1052, 1071, 1080, 1124, 1145, 1168, 1172, 1190, 1209, 1232, 1264, 1296, 1312, 1337, 1350, 1402, 1431, 1448, 1472, 1482, 1496, 1498, 1501, 1508, 1509, 1514, 1521, 1524, 1658, 2287, 2952, 2954, 2966, 2998, 3006, 3049, 3066, 3079, 3094, 3103, 3127, 3149, 3155, 3481, 3569
Zero-point energy: 596 kJ/mol
Entropy at 298.15 K (vibrations below 60 cm^-1 counted as 60): 471.2 J/(mol K)
Rotational constants (GHz): 1.452, 0.743, 0.569